Tautomers, computed (gas phase, 298.15 K, ±0.5 kcal/mol)

tautomer A: tautomer B; ΔH (A to B) (kcal/mol); ΔG (A to B) (kcal/mol); B at equilibrium (%)
CCOC(O)=C1NCC(NC)C(OC)N1: CCOC(=O)C1NCC(NC)C(OC)N1; -23.6; -23.7; >99
CC#CCN=C=[N+]([O-])O: CC#CCN=C[N+](=O)[O-]; -34.5; -33.8; >99
C=C(O)c1cc(C(C)=O)no1: CC(=O)c1cc(C(C)=O)on1; -9.9; -10.4; >99
C=C(O)c1cc(C(C)=O)on1: CC(=O)c1cc(C(C)=O)on1; -9.2; -10.0; >99
C=C(O)c1cc(C(=C)O)on1: CC(=O)c1cc(C(C)=O)on1; -19.2; -20.6; >99